Calculated conformers (isolated molecules, atoms numbered as in the SMILES, hydrogens last, ±0.004 eV)

**C=CO[C@@H](/C=C\c1ccc(Cl)cc1)C(C)=O**

| conformer | shape | ΔE (eV) |
| --- | --- | --- |
| 1 | C1-C2-O3-C4 0°; C2-O3-C4-C5 78°; O3-C4-C5-C6 -135°; C5-C6-C7-C8 139°; O3-C4-C14-C15 -29° | 0.000 |
| 2 | C1-C2-O3-C4 -169°; C2-O3-C4-C5 71°; O3-C4-C5-C6 -133°; C5-C6-C7-C8 141°; O3-C4-C14-C15 -28° | 0.072 |
| 3 | C1-C2-O3-C4 161°; C2-O3-C4-C5 168°; O3-C4-C5-C6 -136°; C5-C6-C7-C8 143°; O3-C4-C14-C15 -34° | 0.078 |
| 4 | C1-C2-O3-C4 -1°; C2-O3-C4-C5 170°; O3-C4-C5-C6 -132°; C5-C6-C7-C8 -131°; O3-C4-C14-C15 158° | 0.130 |

**Nc1ccc(CO/C=C\CC(=O)O)cc1**

| conformer | shape | ΔE (eV) |
| --- | --- | --- |
| 1 | H16-N1-C2-C3 -28°; C4-C5-C6-O7 -155°; C5-C6-O7-C8 65°; C6-O7-C8-C9 -173°; C8-C9-C10-C11 77° | 0.000 |
| 2 | H16-N1-C2-C3 -26°; C4-C5-C6-O7 -130°; C5-C6-O7-C8 68°; C6-O7-C8-C9 -167°; C8-C9-C10-C11 150° | 0.007 |
| 3 | H16-N1-C2-C3 -157°; C4-C5-C6-O7 -126°; C5-C6-O7-C8 68°; C6-O7-C8-C9 177°; C8-C9-C10-C11 -149° | 0.008 |
| 4 | H16-N1-C2-C3 -26°; C4-C5-C6-O7 -123°; C5-C6-O7-C8 63°; C6-O7-C8-C9 -179°; C8-C9-C10-C11 77° | 0.010 |
| 5 | H16-N1-C2-C3 -26°; C4-C5-C6-O7 92°; C5-C6-O7-C8 175°; C6-O7-C8-C9 172°; C8-C9-C10-C11 78° | 0.024 |

**COC(=O)[C@@H]1[C@@H](C)[C@@H](OCC(F)(F)F)S[C@H]1OCCCl**

| conformer | shape | ΔE (eV) |
| --- | --- | --- |
| 1 | C1-O2-C3-O4 0°; O2-C3-C5-C6 -106°; C6-C8-O9-C10 -178°; C8-O9-C10-C11 176°; O9-C10-C11-F12 -60° | 0.000 |
| 2 | C1-O2-C3-O4 -1°; O2-C3-C5-C6 -95°; C6-C8-O9-C10 174°; C8-O9-C10-C11 171°; O9-C10-C11-F12 178° | 0.014 |
| 3 | C1-O2-C3-O4 3°; O2-C3-C5-C6 -134°; C6-C8-O9-C10 178°; C8-O9-C10-C11 87°; O9-C10-C11-F12 176° | 0.039 |
| 4 | C1-O2-C3-O4 0°; O2-C3-C5-C6 -105°; C6-C8-O9-C10 -178°; C8-O9-C10-C11 -180°; O9-C10-C11-F12 61° | 0.050 |
| 5 | C1-O2-C3-O4 0°; O2-C3-C5-C6 78°; C6-C8-O9-C10 175°; C8-O9-C10-C11 165°; O9-C10-C11-F12 -62° | 0.063 |

**COC(=O)[C@@H]1[C@@H](C)[C@H](OCC(F)(F)F)S[C@@H]1OCCCl**

| conformer | shape | ΔE (eV) |
| --- | --- | --- |
| 1 | C1-O2-C3-O4 4°; O2-C3-C5-C6 178°; C6-C8-O9-C10 -66°; C8-O9-C10-C11 129°; O9-C10-C11-F12 178° | 0.000 |
| 2 | C1-O2-C3-O4 2°; O2-C3-C5-C6 178°; C6-C8-O9-C10 -178°; C8-O9-C10-C11 -84°; O9-C10-C11-F12 -56° | 0.044 |
| 3 | C1-O2-C3-O4 -2°; O2-C3-C5-C6 8°; C6-C8-O9-C10 174°; C8-O9-C10-C11 -174°; O9-C10-C11-F12 -59° | 0.063 |
| 4 | C1-O2-C3-O4 2°; O2-C3-C5-C6 177°; C6-C8-O9-C10 172°; C8-O9-C10-C11 -175°; O9-C10-C11-F12 61° | 0.065 |
| 5 | C1-O2-C3-O4 -2°; O2-C3-C5-C6 0°; C6-C8-O9-C10 -66°; C8-O9-C10-C11 128°; O9-C10-C11-F12 178° | 0.074 |

**COC(=O)[C@@H]1[C@H](C)[C@@H](OCC(F)(F)F)S[C@@H]1OCCCl**

| conformer | shape | ΔE (eV) |
| --- | --- | --- |
| 1 | C1-O2-C3-O4 0°; O2-C3-C5-C6 -21°; C6-C8-O9-C10 -177°; C8-O9-C10-C11 178°; O9-C10-C11-F12 -179° | 0.000 |
| 2 | C1-O2-C3-O4 0°; O2-C3-C5-C6 -28°; C6-C8-O9-C10 -179°; C8-O9-C10-C11 180°; O9-C10-C11-F12 180° | 0.026 |
| 3 | C1-O2-C3-O4 4°; O2-C3-C5-C6 -137°; C6-C8-O9-C10 -174°; C8-O9-C10-C11 173°; O9-C10-C11-F12 180° | 0.084 |
| 4 | C1-O2-C3-O4 0°; O2-C3-C5-C6 -26°; C6-C8-O9-C10 -84°; C8-O9-C10-C11 173°; O9-C10-C11-F12 60° | 0.116 |
| 5 | C1-O2-C3-O4 6°; O2-C3-C5-C6 -142°; C6-C8-O9-C10 -165°; C8-O9-C10-C11 96°; O9-C10-C11-F12 180° | 0.117 |

**COC(=O)[C@@H]1C[C@H](Br)CO1**

| conformer | shape | ΔE (eV) |
| --- | --- | --- |
| 1 | C1-O2-C3-O4 -1°; O2-C3-C5-C6 -84° | 0.000 |
| 2 | C1-O2-C3-O4 -1°; O2-C3-C5-C6 83° | 0.012 |
| 3 | C1-O2-C3-O4 3°; O2-C3-C5-C6 129° | 0.025 |
| 4 | C1-O2-C3-O4 -178°; O2-C3-C5-C6 -174° | 0.318 |